**Calculated molecules in contact (gas phase, best geometry found, against the relaxed molecules far apart, from a machine-learned potential, ±0.4 kJ/mol)**

{"pair": "C=CCC(C)C with water (O)", "interaction_energy_kj_per_mol": -13.9, "closest_contact": "C···H 2.44 Å"}
{"pair": "C=CC/N=N/C with ammonia (N)", "interaction_energy_kj_per_mol": -16.6, "closest_contact": "H···H 2.31 Å"}